Computed positions (Å) and forces (eV/Å, ±0.009), distorted molecules. Atoms in the order of the SMILES, hydrogens last

C=C(C)/C=C/C=C/C=C\CC(=O)O

Energy above the relaxed shape: 4.560 eV

{"atoms": ["C", "C", "C", "C", "C", "C", "C", "C", "C", "C", "C", "O", "O", "H", "H", "H", "H", "H", "H", "H", "H", "H", "H", "H", "H", "H", "H"],
 "positions": [[0.239, -4.309, 2.991], [0.285, -3.106, 2.819], [0.461, -1.964, 3.728], [0.048, -2.579, 1.397], [0.142, -1.369, 1.012], [0.061, -1.037, -0.513], [-0.001, 0.199, -0.944], [-0.099, 0.565, -2.415], [-0.162, 1.84, -3.003], [-0.008, 3.094, -2.191], [-0.57, 4.387, -2.804], [-1.118, 4.21, -3.88], [-0.577, 5.314, -2.035], [0.288, -4.755, 4.065], [0.098, -5.104, 2.207], [1.272, -1.42, 3.542], [-0.368, -1.311, 3.731], [0.492, -2.193, 4.672], [0.049, -3.491, 0.554], [0.336, -0.63, 1.509], [-0.149, -1.864, -1.217], [0.143, 1.086, -0.333], [-0.169, -0.255, -2.984], [-0.293, 1.942, -4.024], [-0.37, 3.08, -1.102], [1.089, 3.257, -2.092], [-1.098, 5.879, -2.573]],
 "forces": [[-0.374, -10.914, 3.65], [-0.651, 9.678, -4.444], [-2.643, -1.072, -2.17], [1.017, -7.022, 0.158], [-1.637, -3.754, -9.877], [-0.78, -2.172, 2.502], [0.532, 3.213, -2.7], [-0.16, 4.171, 2.21], [0.074, -2.588, 3.941], [1.282, 0.791, 1.515], [0.208, -11.324, -3.918], [-0.096, 2.339, -0.137], [0.137, 5.641, 3.723], [0.154, 0.75, -1.919], [0.083, 1.229, 0.72], [3.396, 2.138, -1.166], [-1.125, 0.828, -0.702], [0.527, -1.958, 5.381], [-0.417, 2.532, 2.197], [1.781, 7.819, 5.85], [0.401, 0.379, 0.547], [-0.085, -0.415, 0.533], [-0.282, -2.748, -2.486], [-0.151, 0.122, -1.789], [0.337, -0.373, -1.568], [-0.399, 0.032, 0.148], [-1.129, 2.674, -0.196]]}

O=C(O)C/C=C/C(=O)OCCCl

Energy above the relaxed shape: 0.302 eV

{"atoms": ["O", "C", "O", "C", "C", "C", "C", "O", "O", "C", "C", "Cl", "H", "H", "H", "H", "H", "H", "H", "H", "H"],
 "positions": [[2.304, 2.996, -0.788], [1.835, 3.295, 0.276], [1.827, 4.544, 0.774], [1.258, 2.302, 1.258], [1.09, 0.966, 0.675], [-0.045, 0.288, 0.778], [-0.178, -1.083, 0.179], [0.687, -1.709, -0.325], [-1.429, -1.576, 0.254], [-1.675, -2.857, -0.231], [-1.881, -2.769, -1.783], [-2.291, -4.387, -2.343], [2.229, 5.119, 0.075], [1.999, 2.239, 2.083], [0.322, 2.715, 1.699], [1.943, 0.503, 0.139], [-0.934, 0.669, 1.306], [-0.824, -3.492, -0.01], [-2.546, -3.231, 0.269], [-2.657, -2.104, -2.031], [-0.894, -2.42, -2.233]],
 "forces": [[-0.048, 0.251, -0.121], [0.152, -0.389, 0.2], [0.354, 0.664, -0.908], [0.074, 0.938, 0.952], [0.487, -0.789, -0.663], [-1.226, -0.834, 0.126], [-1.09, 0.798, 0.631], [2.038, -0.834, -0.877], [-0.714, 1.785, 1.122], [0.489, -0.332, -1.776], [2.537, -0.353, 1.302], [-0.035, -0.221, -0.312], [-0.408, -0.624, 0.793], [-0.363, 0.156, -0.291], [0.651, -0.359, -0.328], [-0.655, 0.414, 0.387], [0.562, -0.113, -0.377], [0.043, -0.217, -0.132], [-0.49, -0.072, 0.128], [-0.946, 0.735, -0.267], [-1.409, -0.605, 0.412]]}

C/C=C\C=C\SC

Energy above the relaxed shape: 1.367 eV

{"atoms": ["C", "C", "C", "C", "C", "S", "C", "H", "H", "H", "H", "H", "H", "H", "H", "H", "H"],
 "positions": [[2.436, 0.735, -2.011], [1.462, 1.561, -1.446], [0.487, 1.238, -0.457], [0.228, -0.049, 0.075], [-0.707, -0.28, 1.003], [-0.885, -1.74, 1.784], [-2.671, -1.669, 2.049], [2.34, 0.562, -3.124], [2.409, -0.321, -1.58], [3.477, 1.178, -1.745], [1.413, 2.567, -1.773], [-0.233, 2.06, -0.175], [0.856, -0.896, -0.205], [-1.443, 0.515, 1.238], [-3.275, -1.823, 1.212], [-2.924, -2.69, 2.721], [-2.986, -0.922, 2.588]],
 "forces": [[3.593, -3.25, -0.821], [-4.889, 0.745, 3.652], [1.25, 2.089, -2.733], [0.778, -0.696, 0.206], [-0.81, 2.154, -0.823], [-0.956, -1.539, 0.986], [1.478, -7.358, 0.623], [0.257, 0.602, 1.064], [0.159, 1.348, -0.422], [-1.431, -0.878, -0.839], [0.062, 0.917, -0.279], [0.966, -0.915, -0.22], [-0.003, 0.267, -0.042], [0.616, -0.415, 0.063], [-0.521, 0.028, -1.706], [0.759, 2.643, -1.574], [-1.308, 4.256, 2.865]]}